Electron affinities of radicals (calculated, isolated molecules, 298.15 K, from a machine-learned potential, ±3 kJ/mol):

radical	anion	electron affinity (kJ/mol)
NC(=O)[C]1OC1Oc1ccccc1	NC(=O)[C-]1OC1Oc1ccccc1	187.9
COC[C](CO)C(=O)NCc1ccccc1	COC[C-](CO)C(=O)NCc1ccccc1	202.5
[NH]C(=O)C1OC1Oc1ccccc1	[NH-]C(=O)C1OC1Oc1ccccc1	319.9
COCC(CO)C(=O)[N]Cc1ccccc1	COCC(CO)C(=O)[N-]Cc1ccccc1	321.7
C=CC[N]S(=O)(=O)c1cccc(C=O)c1	C=CC[N-]S(=O)(=O)c1cccc(C=O)c1	331.9